Calculated bond strengths (isolated molecules, 298.15 K, machine-learned potential, ±3 kJ/mol):

N#CC(NC(=O)c1ccccc1)C(N)=O:

bond: radicals formed | bond dissociation enthalpy (kJ/mol)
- C-C: N#C[CH]NC(=O)c1ccccc1 + N[C]=O | 297
- C-H: N#C[C](NC(=O)c1ccccc1)C(N)=O + [H] | 328
- C-N: N#C[CH]C(N)=O + [NH]C(=O)c1ccccc1 | 345
- C-N: N#CC([NH])C(N)=O + O=[C]c1ccccc1 | 404
- C-C: [C]#N + NC(=O)[CH]NC(=O)c1ccccc1 | 413
- C-N: N#CC([C]=O)NC(=O)c1ccccc1 + [NH2] | 433
- C-C: N#CC(N[C]=O)C(N)=O + [c]1ccccc1 | 433
- N-H: N#CC([N]C(=O)c1ccccc1)C(N)=O + [H] | 457
- C-H: N#CC(NC(=O)c1[c]cccc1)C(N)=O + [H] | 467
- C-H: N#CC(NC(=O)c1cc[c]cc1)C(N)=O + [H] | 473
- C-H: N#CC(NC(=O)c1c[c]ccc1)C(N)=O + [H] | 473
- N-H: N#CC(NC(=O)c1ccccc1)C([NH])=O + [H] | 485

N#CC(NC(=O)c1ccccc1)C1CC1:

- C-N: N#C[CH]C1CC1 + [NH]C(=O)c1ccccc1 | 339
- C-C: N#C[CH]NC(=O)c1ccccc1 + [CH]1CC1 | 354
- C-H: N#C[C](NC(=O)c1ccccc1)C1CC1 + [H] | 357
- C-N: N#CC([NH])C1CC1 + O=[C]c1ccccc1 | 406
- C-C: N#CC(N[C]=O)C1CC1 + [c]1ccccc1 | 428
- N-H: N#CC([N]C(=O)c1ccccc1)C1CC1 + [H] | 447
- C-H: N#CC(NC(=O)c1ccccc1)[C]1CC1 + [H] | 453
- C-H: N#CC(NC(=O)c1ccccc1)C1[CH]C1 + [H] | 458
- C-C: [C]#N + O=C(N[CH]C1CC1)c1ccccc1 | 459
- C-H: N#CC(NC(=O)c1[c]cccc1)C1CC1 + [H] | 464
- C-H: N#CC(NC(=O)c1c[c]ccc1)C1CC1 + [H] | 473
- C-H: N#CC(NC(=O)c1cc[c]cc1)C1CC1 + [H] | 473

N#CC(NC(=O)c1ccccc1)[N+](=O)[O-]:

- C-N: N#C[CH]NC(=O)c1ccccc1 + O=[N+][O-] | 165
- C-N: N#C[CH][N+](=O)[O-] + [NH]C(=O)c1ccccc1 | 368
- C-H: N#C[C](NC(=O)c1ccccc1)[N+](=O)[O-] + [H] | 384
- C-C: [C]#N + O=C(N[CH][N+](=O)[O-])c1ccccc1 | 407
- C-N: N#CC([NH])[N+](=O)[O-] + O=[C]c1ccccc1 | 412
- C-C: N#CC(N[C]=O)[N+](=O)[O-] + [c]1ccccc1 | 442
- N-H: N#CC([N]C(=O)c1ccccc1)[N+](=O)[O-] + [H] | 465
- C-H: N#CC(NC(=O)c1[c]cccc1)[N+](=O)[O-] + [H] | 466
- C-H: N#CC(NC(=O)c1cc[c]cc1)[N+](=O)[O-] + [H] | 474
- C-H: N#CC(NC(=O)c1c[c]ccc1)[N+](=O)[O-] + [H] | 474

N#CC(NC(=O)c1ccccc1)c1ccccc1:

- C-N: N#C[CH]c1ccccc1 + [NH]C(=O)c1ccccc1 | 308
- C-H: N#C[C](NC(=O)c1ccccc1)c1ccccc1 + [H] | 340
- C-C: N#C[CH]NC(=O)c1ccccc1 + [c]1ccccc1 | 365
- C-N: N#CC([NH])c1ccccc1 + O=[C]c1ccccc1 | 407
- C-C: [C]#N + O=C(N[CH]c1ccccc1)c1ccccc1 | 413
- C-C: N#CC(N[C]=O)c1ccccc1 + [c]1ccccc1 | 430
- N-H: N#CC([N]C(=O)c1ccccc1)c1ccccc1 + [H] | 447
- C-H: N#CC(NC(=O)c1[c]cccc1)c1ccccc1 + [H] | 464
- C-H: N#CC(NC(=O)c1ccccc1)c1c[c]ccc1 + [H] | 472
- C-H: N#CC(NC(=O)c1c[c]ccc1)c1ccccc1 + [H] | 473
- C-H: N#CC(NC(=O)c1cc[c]cc1)c1ccccc1 + [H] | 473
- C-H: N#CC(NC(=O)c1ccccc1)c1cc[c]cc1 + [H] | 473
- C-H: N#CC(NC(=O)c1ccccc1)c1[c]cccc1 + [H] | 475